Conformers, calculated (gas phase, atoms numbered as in the SMILES, hydrogens last, machine-learned potential, ±0.004 eV)

COC(=O)c1ccsc1C

conformer: shape | energy above the lowest (eV)
- 1: C1-O2-C3-O4 0°; O2-C3-C5-C6 0° | 0.000
- 2: C1-O2-C3-O4 0°; O2-C3-C5-C6 -179° | 0.029

COC(=O)c1ccsc1C(=O)O

- 1: C1-O2-C3-O4 0°; O2-C3-C5-C6 0°; S8-C9-C10-O11 0°; C9-C10-O12-H18 0°; hydrogen bond O12-H···O4 1.63 Å | 0.000
- 2: C1-O2-C3-O4 0°; O2-C3-C5-C6 178°; S8-C9-C10-O11 0°; C9-C10-O12-H18 1° | 0.196
- 3: C1-O2-C3-O4 7°; O2-C3-C5-C6 -127°; S8-C9-C10-O11 -161°; C9-C10-O12-H18 -177° | 0.219
- 4: C1-O2-C3-O4 0°; O2-C3-C5-C6 -36°; S8-C9-C10-O11 -25°; C9-C10-O12-H18 178° | 0.257
- 5: C1-O2-C3-O4 -1°; O2-C3-C5-C6 45°; S8-C9-C10-O11 -155°; C9-C10-O12-H18 -177° | 0.264

COC(=O)c1ccsc1[C@H](NO)C(N)=O

- 1: C1-O2-C3-O4 -1°; O2-C3-C5-C6 -15°; S8-C9-C10-N11 31°; C9-C10-N11-O12 179°; C10-N11-O12-H23 91°; hydrogen bond O12-H···O15 2.22 Å; hydrogen bond N14-H···O4 1.98 Å | 0.000
- 2: C1-O2-C3-O4 -1°; O2-C3-C5-C6 -13°; S8-C9-C10-N11 34°; C9-C10-N11-O12 48°; C10-N11-O12-H23 123°; hydrogen bond N14-H···O4 2.02 Å | 0.046
- 3: C1-O2-C3-O4 0°; O2-C3-C5-C6 -13°; S8-C9-C10-N11 -113°; C9-C10-N11-O12 61°; C10-N11-O12-H23 124°; hydrogen bond N11-H···O4 2.11 Å | 0.071
- 4: C1-O2-C3-O4 1°; O2-C3-C5-C6 -13°; S8-C9-C10-N11 -110°; C9-C10-N11-O12 169°; C10-N11-O12-H23 -122°; hydrogen bond N11-H···O4 2.10 Å; hydrogen bond N14-H···O12 1.97 Å | 0.121
- 5: C1-O2-C3-O4 -3°; O2-C3-C5-C6 166°; S8-C9-C10-N11 41°; C9-C10-N11-O12 170°; C10-N11-O12-H23 -126° | 0.173

COC(=O)c1cn[nH]c1

- 1: C1-O2-C3-O4 0°; O2-C3-C5-C6 0° | 0.000
- 2: C1-O2-C3-O4 0°; O2-C3-C5-C6 -179° | 0.009

COC(=O)c1cn[nH]c1CCC[C@H]1CC[C@H]2COCC[C@@H]12

- 1: C1-O2-C3-O4 0°; O2-C3-C5-C6 1°; N8-C9-C10-C11 102°; C9-C10-C11-C12 -57°; C10-C11-C12-C13 -62°; C15 on C16 axial; C13 on C21 equatorial | 0.000
- 2: C1-O2-C3-O4 -1°; O2-C3-C5-C6 -180°; N8-C9-C10-C11 -101°; C9-C10-C11-C12 62°; C10-C11-C12-C13 -179°; C15 on C16 axial; C13 on C21 equatorial | 0.035
- 3: C1-O2-C3-O4 0°; O2-C3-C5-C6 2°; N8-C9-C10-C11 -6°; C9-C10-C11-C12 -179°; C10-C11-C12-C13 178°; C15 on C16 axial; C13 on C21 equatorial | 0.048
- 4: C1-O2-C3-O4 1°; O2-C3-C5-C6 179°; N8-C9-C10-C11 99°; C9-C10-C11-C12 -58°; C10-C11-C12-C13 -61°; C15 on C16 axial; C13 on C21 equatorial | 0.048
- 5: C1-O2-C3-O4 -1°; O2-C3-C5-C6 175°; N8-C9-C10-C11 33°; C9-C10-C11-C12 59°; C10-C11-C12-C13 56°; C15 on C16 axial; C13 on C21 equatorial | 0.051

COC(=O)c1cn[nH]c1CCC[C@H]1CC[C@@H]2COCC[C@H]12

- 1: C1-O2-C3-O4 -1°; O2-C3-C5-C6 1°; N8-C9-C10-C11 -100°; C9-C10-C11-C12 58°; C10-C11-C12-C13 -87°; C15 on C16 equatorial; C13 on C21 axial | 0.000
- 2: C1-O2-C3-O4 0°; O2-C3-C5-C6 1°; N8-C9-C10-C11 102°; C9-C10-C11-C12 177°; C10-C11-C12-C13 -180°; C15 on C16 axial; C13 on C21 equatorial | 0.002
- 3: C1-O2-C3-O4 0°; O2-C3-C5-C6 0°; N8-C9-C10-C11 -102°; C9-C10-C11-C12 178°; C10-C11-C12-C13 64°; C15 on C16 axial; C13 on C21 equatorial | 0.003
- 4: C1-O2-C3-O4 0°; O2-C3-C5-C6 -180°; N8-C9-C10-C11 -101°; C9-C10-C11-C12 179°; C10-C11-C12-C13 177°; C15 on C16 axial; C13 on C21 equatorial | 0.061
- 5: C1-O2-C3-O4 0°; O2-C3-C5-C6 -1°; N8-C9-C10-C11 6°; C9-C10-C11-C12 175°; C10-C11-C12-C13 61°; C15 on C16 axial; C13 on C21 equatorial | 0.066